Computed bond dissociation enthalpies (gas phase, 298.15 K, ±0.5 kcal/mol)

CC(=O)Oc1nccc(S(C)(=O)=O)n1:

bond: radicals formed; bond dissociation enthalpy (kcal/mol)
C-C: methyl radical, [CH3] + CS(=O)(=O)c1ccnc(O[C]=O)n1; 94.4
C-O: acetyl radical, C[C]=O + CS(=O)(=O)c1ccnc([O])n1; 87.5
C-O: CC([O])=O + CS(=O)(=O)c1ccn[c]n1; 101.9
C-S: CC(=O)Oc1n[c]ccn1 + C[S](=O)=O; 75.0
C-S: CC(=O)Oc1nccc([S](=O)=O)n1 + methyl radical, [CH3]; 74.2
C-H: [CH2]C(=O)Oc1nccc(S(C)(=O)=O)n1 + hydrogen atom, [H]; 98.7
C-H: CC(=O)Oc1n[c]cc(S(C)(=O)=O)n1 + hydrogen atom, [H]; 108.2
C-H: CC(=O)Oc1nc[c]c(S(C)(=O)=O)n1 + hydrogen atom, [H]; 118.2
C-H: [CH2]S(=O)(=O)c1ccnc(OC(C)=O)n1 + hydrogen atom, [H]; 104.8

CC(=O)Oc1nccc(S)n1:

C-C: methyl radical, [CH3] + O=[C]Oc1nccc(S)n1; 93.1
C-O: acetyl radical, C[C]=O + [O]c1nccc(S)n1; 86.2
C-O: CC([O])=O + Sc1ccn[c]n1; 100.9
C-S: CC(=O)Oc1n[c]ccn1 + sulfanyl radical, [SH]; 86.1
C-H: [CH2]C(=O)Oc1nccc(S)n1 + hydrogen atom, [H]; 98.8
C-H: CC(=O)Oc1n[c]cc(S)n1 + hydrogen atom, [H]; 108.2
C-H: CC(=O)Oc1nc[c]c(S)n1 + hydrogen atom, [H]; 116.0
S-H: CC(=O)Oc1nccc([S])n1 + hydrogen atom, [H]; 89.5

CC(=O)c1ccnc(C(C)(C)C)n1:

C-C: methyl radical, [CH3] + CC(C)(C)c1nccc([C]=O)n1; 89.5
C-C: acetyl radical, C[C]=O + CC(C)(C)c1n[c]ccn1; 92.0
C-C: CC(=O)c1ccn[c]n1 + tert-butyl radical, C[C](C)C; 99.4
C-C: C[C](C)c1nccc(C(C)=O)n1 + methyl radical, [CH3]; 75.5
C-H: [CH2]C(=O)c1ccnc(C(C)(C)C)n1 + hydrogen atom, [H]; 95.4
C-H: CC(=O)c1[c]cnc(C(C)(C)C)n1 + hydrogen atom, [H]; 116.4
C-H: CC(=O)c1c[c]nc(C(C)(C)C)n1 + hydrogen atom, [H]; 106.3
C-H: [CH2]C(C)(C)c1nccc(C(C)=O)n1 + hydrogen atom, [H]; 102.6

CC(=O)c1ccnc(C2CC2)n1:

C-C: methyl radical, [CH3] + O=[C]c1ccnc(C2CC2)n1; 89.3
C-C: acetyl radical, C[C]=O + [c]1ccnc(C2CC2)n1; 91.9
C-C: CC(=O)c1ccn[c]n1 + [CH]1CC1; 114.1
C-H: [CH2]C(=O)c1ccnc(C2CC2)n1 + hydrogen atom, [H]; 95.5
C-H: CC(=O)c1[c]cnc(C2CC2)n1 + hydrogen atom, [H]; 116.7
C-H: CC(=O)c1c[c]nc(C2CC2)n1 + hydrogen atom, [H]; 106.6
C-H: CC(=O)c1ccnc([C]2CC2)n1 + hydrogen atom, [H]; 103.2
C-H: CC(=O)c1ccnc(C2[CH]C2)n1 + hydrogen atom, [H]; 109.2

CC(=O)c1ccnc(C=O)n1:

C-C: methyl radical, [CH3] + O=[C]c1ccnc(C=O)n1; 90.6
C-C: acetyl radical, C[C]=O + O=Cc1n[c]ccn1; 92.7
C-C: CC(=O)c1ccn[c]n1 + formyl radical, [CH]=O; 91.7
C-H: [CH2]C(=O)c1ccnc(C=O)n1 + hydrogen atom, [H]; 95.2
C-H: CC(=O)c1[c]cnc(C=O)n1 + hydrogen atom, [H]; 116.6
C-H: CC(=O)c1c[c]nc(C=O)n1 + hydrogen atom, [H]; 107.9
C-H: CC(=O)c1ccnc([C]=O)n1 + hydrogen atom, [H]; 91.9

CC(=O)c1ccnc(CN)n1:

C-C: methyl radical, [CH3] + NCc1nccc([C]=O)n1; 89.4
C-C: acetyl radical, C[C]=O + NCc1n[c]ccn1; 91.9
C-C: CC(=O)c1ccn[c]n1 + [CH2]N; 95.1
C-N: [CH2]c1nccc(C(C)=O)n1 + amino radical, [NH2]; 76.1
C-H: [CH2]C(=O)c1ccnc(CN)n1 + hydrogen atom, [H]; 95.4
C-H: CC(=O)c1[c]cnc(CN)n1 + hydrogen atom, [H]; 116.6
C-H: CC(=O)c1c[c]nc(CN)n1 + hydrogen atom, [H]; 106.9
C-H: CC(=O)c1ccnc([CH]N)n1 + hydrogen atom, [H]; 75.4
N-H: CC(=O)c1ccnc(C[NH])n1 + hydrogen atom, [H]; 100.2